**Deprotonation enthalpies, calculated (gas phase, 298.15 K, ±0.02 eV)**

NCC=CC(=O)CO

ion formed,atom,deprotonation enthalpy (eV)
NCC=CC(=O)[CH-]O,C,15.245
NCC=CC(=O)C[O-],O,15.916

NCC=CC(=O)C[N+](=O)[O-]

ion formed,atom,deprotonation enthalpy (eV)
NCC=CC(=O)[CH-][N+](=O)[O-],C,14.279

NCCC(=O)C=CCBr

ion formed,atom,deprotonation enthalpy (eV)
NC[CH-]C(=O)C=CCBr,C,15.207
[NH-]CCC(=O)C=CCBr,N,16.585

NCCC(=O)C=CCC(=O)O

ion formed,atom,deprotonation enthalpy (eV)
NCCC(=O)C=CCC(=O)[O-],O,14.476
NCCC(=O)C=C[CH-]C(=O)O,C,14.538
NC[CH-]C(=O)C=CCC(=O)O,C,14.568